Conformers (calculated, isolated molecules, atoms numbered as in the SMILES, hydrogens last, ±0.004 eV)

O=C(O)[C@H](CCO)c1cccs1:

conformer: shape, relative energy (eV)
1: O1-C2-O3-H13 0°; O1-C2-C4-C5 32°; C2-C4-C5-C6 74°; C4-C5-C6-O7 -52°; C5-C6-O7-H19 -51°, 0.000
2: O1-C2-O3-H13 2°; O1-C2-C4-C5 25°; C2-C4-C5-C6 179°; C4-C5-C6-O7 -60°; C5-C6-O7-H19 177°, 0.005
3: O1-C2-O3-H13 2°; O1-C2-C4-C5 27°; C2-C4-C5-C6 65°; C4-C5-C6-O7 60°; C5-C6-O7-H19 -177°, 0.018
4: O1-C2-O3-H13 -1°; O1-C2-C4-C5 -92°; C2-C4-C5-C6 48°; C4-C5-C6-O7 51°; C5-C6-O7-H19 -81°; hydrogen bond O7-H···O1 2.21 Å, 0.040
5: O1-C2-O3-H13 2°; O1-C2-C4-C5 32°; C2-C4-C5-C6 66°; C4-C5-C6-O7 -180°; C5-C6-O7-H19 67°, 0.072

O=C(O)[C@H](CCl)[C@H]1CO1:

1: O1-C2-O3-H10 174°; O1-C2-C4-C5 -6°; C2-C4-C5-Cl6 174°; C2-C4-C7-C8 -132°; hydrogen bond O3-H···O9 1.89 Å, 0.000
2: O1-C2-O3-H10 1°; O1-C2-C4-C5 59°; C2-C4-C5-Cl6 176°; C2-C4-C7-C8 -144°, 0.019
3: O1-C2-O3-H10 -2°; O1-C2-C4-C5 -164°; C2-C4-C5-Cl6 169°; C2-C4-C7-C8 -32°, 0.031
4: O1-C2-O3-H10 -1°; O1-C2-C4-C5 123°; C2-C4-C5-Cl6 -61°; C2-C4-C7-C8 -154°, 0.031
5: O1-C2-O3-H10 0°; O1-C2-C4-C5 -52°; C2-C4-C5-Cl6 -67°; C2-C4-C7-C8 -150°, 0.039

16
O=C(O)[C@H](CCl)[C@H]1CO1 conformer 1, 0.000 eV
O -2.6241 0.3982 -0.7701
C -1.6214 -0.2594 -0.7427
O -1.4377 -1.2941 -1.5719
C -0.4836 -0.0085 0.2470
C -0.7816 1.2478 1.0415
Cl 0.4434 1.4862 2.3197
C 0.8447 0.0713 -0.4624
C 2.0031 -0.6682 0.0217
O 1.2547 -1.1471 -1.1082
H -0.5394 -1.6438 -1.4608
H -0.4537 -0.8686 0.9219
H -0.7647 2.1292 0.4075
H -1.7496 1.1811 1.5222
H 1.0091 0.9595 -1.0634
H 1.9035 -1.2619 0.9201
H 2.9972 -0.3216 -0.2221

16
O=C(O)[C@H](CCl)[C@H]1CO1 conformer 2, 0.019 eV
O 0.3276 0.3200 2.3866
C 0.2840 -0.5433 1.5493
O 0.2228 -1.8520 1.8386
C 0.3068 -0.2769 0.0594
C 1.5945 0.4763 -0.2486
Cl 1.7749 0.7545 -1.9998
C -0.9102 0.5377 -0.2967
C -1.6133 0.3275 -1.5553
O -2.1401 -0.1826 -0.3243
H 0.2021 -1.9203 2.8024
H 0.2798 -1.2228 -0.4784
H 1.5968 1.4464 0.2394
H 2.4653 -0.0882 0.0713
H -0.9691 1.5067 0.1879
H -2.1774 1.1412 -1.9906
H -1.2447 -0.4240 -2.2411

16
O=C(O)[C@H](CCl)[C@H]1CO1 conformer 3, 0.031 eV
O 1.6245 1.3810 -0.8588
C 1.0285 0.3377 -0.8972
O 0.8080 -0.3360 -2.0387
C 0.4535 -0.3590 0.3191
C 0.1063 -1.8147 0.0308
Cl -0.2690 -2.6753 1.5503
C -0.7649 0.3925 0.8121
C -0.9307 1.8375 0.7068
O -1.6015 0.9483 -0.2032
H 1.1875 0.1971 -2.7493
H 1.2221 -0.3196 1.0927
H -0.7660 -1.8917 -0.6104
H 0.9368 -2.3399 -0.4267
H -1.3027 -0.1246 1.5982
H -0.1469 2.4338 0.2631
H -1.5854 2.3328 1.4112

16
O=C(O)[C@H](CCl)[C@H]1CO1 conformer 4, 0.031 eV
O -1.7326 1.6700 0.3802
C -1.5310 0.4930 0.4851
O -2.4066 -0.3600 1.0561
C -0.2931 -0.2347 0.0067
C 0.3826 -0.9754 1.1518
Cl 0.9052 0.1461 2.4400
C 0.6341 0.7070 -0.7083
C 1.5564 0.1905 -1.7164
O 0.3669 0.8879 -2.0964
H -3.1587 0.1736 1.3426
H -0.6246 -0.9929 -0.7090
H 1.2732 -1.4851 0.7971
H -0.2955 -1.6862 1.6106
H 0.8890 1.6163 -0.1801
H 2.4790 0.7186 -1.9141
H 1.5556 -0.8686 -1.9458

O=C(O)[C@H](CCl)[C@@H]1CO1:

1: O1-C2-O3-H10 -1°; O1-C2-C4-C5 129°; C2-C4-C5-Cl6 -58°; C2-C4-C7-C8 -96°, 0.000
2: O1-C2-O3-H10 1°; O1-C2-C4-C5 44°; C2-C4-C5-Cl6 68°; C2-C4-C7-C8 40°, 0.036
3: O1-C2-O3-H10 170°; O1-C2-C4-C5 -11°; C2-C4-C5-Cl6 171°; C2-C4-C7-C8 26°; hydrogen bond O3-H···O9 1.79 Å, 0.039
4: O1-C2-O3-H10 3°; O1-C2-C4-C5 42°; C2-C4-C5-Cl6 178°; C2-C4-C7-C8 42°, 0.044
5: O1-C2-O3-H10 1°; O1-C2-C4-C5 25°; C2-C4-C5-Cl6 178°; C2-C4-C7-C8 -78°, 0.094

16
O=C(O)[C@H](CCl)[C@@H]1CO1 conformer 1, 0.000 eV
O 0.2376 0.5938 -2.1610
C 0.2750 -0.3757 -1.4534
O 0.4860 -1.6218 -1.9192
C 0.1227 -0.3625 0.0496
C -0.9141 -1.3685 0.5272
Cl -2.5114 -1.0504 -0.2056
C -0.1750 1.0261 0.5405
C 0.8886 1.8875 1.0379
O 0.0206 1.1953 1.9460
H 0.5664 -1.5458 -2.8785
H 1.0790 -0.6823 0.4753
H -1.0325 -1.2881 1.6032
H -0.6370 -2.3796 0.2511
H -1.0754 1.4833 0.1508
H 0.7594 2.9606 1.0124
H 1.9101 1.5282 1.0239

16
O=C(O)[C@H](CCl)[C@@H]1CO1 conformer 2, 0.036 eV
O -0.6915 1.8848 0.0300
C -0.1817 1.1104 0.7976
O -0.2426 1.2383 2.1284
C 0.5913 -0.1206 0.3783
C 1.5330 0.2092 -0.7647
Cl 2.8500 1.2806 -0.2219
C -0.3660 -1.2080 -0.0682
C -1.5648 -0.9355 -0.8602
O -1.6492 -1.2260 0.5433
H -0.7731 2.0260 2.3068
H 1.1583 -0.4811 1.2354
H 1.0006 0.7281 -1.5559
H 1.9967 -0.6917 -1.1563
H 0.0940 -2.1861 -0.1653
H -1.9518 -1.7139 -1.5041
H -1.8034 0.0854 -1.1232

16
O=C(O)[C@H](CCl)[C@@H]1CO1 conformer 3, 0.039 eV
O 0.8539 -1.5386 -1.7830
C 0.3068 -0.5208 -1.4572
O -0.6261 0.0486 -2.2261
C 0.6708 0.2312 -0.1754
C 1.5752 -0.6541 0.6675
Cl 2.2557 0.2523 2.0483
C -0.5135 0.7226 0.6258
C -1.8275 0.0872 0.5835
O -1.5885 1.3319 -0.1088
H -1.0587 0.7637 -1.7218
H 1.2415 1.1116 -0.4876
H 1.0304 -1.5014 1.0734
H 2.4060 -1.0188 0.0771
H -0.2458 1.2695 1.5200
H -1.9913 -0.7615 -0.0686
H -2.4888 0.1766 1.4330

16
O=C(O)[C@H](CCl)[C@@H]1CO1 conformer 4, 0.044 eV
O 0.1024 -0.6824 -1.9432
C -0.0343 0.3710 -1.3752
O -0.5524 1.4609 -1.9567
C 0.3620 0.6257 0.0619
C 1.7106 -0.0279 0.3225
Cl 2.2611 0.3031 1.9878
C -0.7102 0.0800 0.9849
C -1.3555 -1.2100 0.7524
O -2.0310 0.0216 0.4542
H -0.8194 1.1990 -2.8476
H 0.4380 1.7021 0.2117
H 2.4741 0.3617 -0.3436
H 1.6450 -1.1049 0.2066
H -0.6521 0.4444 2.0025
H -1.7570 -1.7513 1.5984
H -1.0812 -1.7930 -0.1165

O=C(O)[C@H](CCl)CC(F)F:

1: O1-C2-O3-H11 2°; O1-C2-C4-C5 -4°; C2-C4-C5-Cl6 178°; C2-C4-C7-C8 72°; C4-C7-C8-F9 -56°, 0.000
2: O1-C2-O3-H11 0°; O1-C2-C4-C5 -26°; C2-C4-C5-Cl6 -75°; C2-C4-C7-C8 178°; C4-C7-C8-F9 172°, 0.000
3: O1-C2-O3-H11 0°; O1-C2-C4-C5 63°; C2-C4-C5-Cl6 62°; C2-C4-C7-C8 -75°; C4-C7-C8-F9 56°, 0.014
4: O1-C2-O3-H11 0°; O1-C2-C4-C5 30°; C2-C4-C5-Cl6 173°; C2-C4-C7-C8 -70°; C4-C7-C8-F9 -61°, 0.018
5: O1-C2-O3-H11 2°; O1-C2-C4-C5 -2°; C2-C4-C5-Cl6 171°; C2-C4-C7-C8 64°; C4-C7-C8-F9 68°, 0.028

17
O=C(O)[C@H](CCl)CC(F)F conformer 1, 0.000 eV
O 1.4346 0.5464 -1.9237
C 0.6000 0.9589 -1.1634
O -0.3216 1.8744 -1.5095
C 0.4864 0.5638 0.2954
C 1.5385 -0.4986 0.5764
Cl 1.5155 -0.9833 2.2941
C -0.9391 0.1704 0.6931
C -1.3764 -1.1567 0.1345
F -1.2531 -1.1569 -1.2244
F -2.6878 -1.3561 0.4178
H -0.1744 2.0692 -2.4438
H 0.7369 1.4612 0.8668
H 1.3761 -1.3928 -0.0173
H 2.5321 -0.1228 0.3623
H -1.6410 0.9267 0.3481
H -1.0062 0.1081 1.7774
H -0.8206 -2.0120 0.5162

17
O=C(O)[C@H](CCl)CC(F)F conformer 2, 0.000 eV
O -2.6981 -0.7509 0.3971
C -1.8611 0.0777 0.1598
O -2.1044 1.3993 0.2251
C -0.4487 -0.2340 -0.2962
C -0.0487 -1.6162 0.1916
Cl 0.3147 -1.6198 1.9410
C 0.5430 0.8766 0.0444
C 1.9465 0.5405 -0.3794
F 2.7410 1.6276 -0.2157
F 1.9713 0.2233 -1.7074
H -3.0315 1.4905 0.4800
H -0.5139 -0.3070 -1.3871
H -0.8627 -2.3159 0.0409
H 0.8425 -1.9690 -0.3176
H 0.5531 1.0660 1.1163
H 0.2582 1.7979 -0.4585
H 2.3989 -0.2865 0.1656

17
O=C(O)[C@H](CCl)CC(F)F conformer 3, 0.014 eV
O 1.4820 -1.6439 -0.0179
C 0.3957 -1.3270 0.3917
O -0.2172 -1.9312 1.4158
C -0.4344 -0.2152 -0.2171
C -0.7686 -0.5927 -1.6524
Cl -1.7324 -2.0890 -1.7292
C 0.3672 1.0880 -0.2375
C 0.4813 1.7342 1.1168
F 1.0195 0.8673 2.0149
F -0.7527 2.0682 1.5829
H 0.3800 -2.6253 1.7238
H -1.3528 -0.0926 0.3530
H -1.3570 0.1886 -2.1241
H 0.1409 -0.7693 -2.2203
H 1.3708 0.8943 -0.6168
H -0.1136 1.8099 -0.8986
H 1.0915 2.6357 1.1150

17
O=C(O)[C@H](CCl)CC(F)F conformer 4, 0.018 eV
O -0.1638 0.2411 -2.4152
C -0.2781 -0.4387 -1.4294
O -0.0893 -1.7723 -1.4348
C -0.6117 0.0836 -0.0511
C -1.4785 1.3233 -0.2189
Cl -2.0885 1.8941 1.3544
C 0.6773 0.4041 0.7123
C 1.4735 -0.8136 1.1009
F 0.7362 -1.6016 1.9282
F 2.5728 -0.4202 1.7957
H 0.1392 -2.0145 -2.3423
H -1.1657 -0.6834 0.4890
H -2.3464 1.1098 -0.8344
H -0.9175 2.1354 -0.6702
H 1.3138 1.0575 0.1138
H 0.4215 0.9266 1.6332
H 1.8054 -1.4313 0.2688

O=C(O)[C@H](CCl)CC1CC1:

1: O1-C2-O3-H11 0°; O1-C2-C4-C5 7°; C2-C4-C5-Cl6 177°; C2-C4-C7-C8 65°; C4-C7-C8-C9 -82°, 0.000
2: O1-C2-O3-H11 -1°; O1-C2-C4-C5 129°; C2-C4-C5-Cl6 -61°; C2-C4-C7-C8 -175°; C4-C7-C8-C9 -91°, 0.001
3: O1-C2-O3-H11 1°; O1-C2-C4-C5 54°; C2-C4-C5-Cl6 173°; C2-C4-C7-C8 -64°; C4-C7-C8-C9 156°, 0.010
4: O1-C2-O3-H11 0°; O1-C2-C4-C5 42°; C2-C4-C5-Cl6 67°; C2-C4-C7-C8 -174°; C4-C7-C8-C9 -91°, 0.022
5: O1-C2-O3-H11 0°; O1-C2-C4-C5 39°; C2-C4-C5-Cl6 66°; C2-C4-C7-C8 -171°; C4-C7-C8-C9 149°, 0.025

O=C(O)[C@H](CCl)C[C@H]1CO1:

1: O1-C2-O3-H11 -1°; O1-C2-C4-C5 127°; C2-C4-C5-Cl6 -62°; C2-C4-C7-C8 -70°; C4-C7-C8-C9 -137°, 0.000
2: O1-C2-O3-H11 -1°; O1-C2-C4-C5 43°; C2-C4-C5-Cl6 67°; C2-C4-C7-C8 -172°; C4-C7-C8-C9 -150°, 0.029
3: O1-C2-O3-H11 3°; O1-C2-C4-C5 2°; C2-C4-C5-Cl6 178°; C2-C4-C7-C8 68°; C4-C7-C8-C9 -136°, 0.036
4: O1-C2-O3-H11 0°; O1-C2-C4-C5 106°; C2-C4-C5-Cl6 173°; C2-C4-C7-C8 -65°; C4-C7-C8-C9 -136°, 0.037
5: O1-C2-O3-H11 0°; O1-C2-C4-C5 10°; C2-C4-C5-Cl6 175°; C2-C4-C7-C8 61°; C4-C7-C8-C9 98°, 0.042

19
O=C(O)[C@H](CCl)C[C@H]1CO1 conformer 1, 0.000 eV
O 1.2782 -0.4080 1.9096
C 0.5495 -1.1359 1.2907
O 0.1925 -2.3583 1.7326
C -0.0889 -0.8187 -0.0436
C 0.2112 -1.9144 -1.0551
Cl 1.9658 -2.0612 -1.3627
C 0.3044 0.5694 -0.5353
C -0.3299 1.6533 0.2852
C -0.9158 2.8320 -0.3452
O -1.7517 1.7703 0.1270
H 0.6432 -2.4856 2.5768
H -1.1727 -0.8436 0.1135
H -0.1248 -2.8826 -0.7014
H -0.2568 -1.6845 -2.0073
H -0.0295 0.6759 -1.5690
H 1.3889 0.6750 -0.5159
H 0.0026 1.7339 1.3125
H -0.8693 2.9264 -1.4231
H -0.9970 3.7565 0.2106

19
O=C(O)[C@H](CCl)C[C@H]1CO1 conformer 2, 0.029 eV
O -2.5406 -0.3594 -1.2943
C -1.9679 -0.8675 -0.3673
O -2.2519 -2.1037 0.0834
C -0.8155 -0.2393 0.3811
C -1.0973 1.2311 0.6214
Cl -2.4749 1.4226 1.7429
C 0.4560 -0.4330 -0.4606
C 1.6965 -0.0077 0.2669
C 2.8571 0.5187 -0.4463
O 1.9837 1.3948 0.2723
H -2.9721 -2.4362 -0.4681
H -0.7006 -0.7543 1.3349
H -0.2455 1.7304 1.0678
H -1.3714 1.7226 -0.3075
H 0.5509 -1.4900 -0.7206
H 0.3689 0.1315 -1.3905
H 1.8699 -0.4860 1.2262
H 2.8103 0.6162 -1.5237
H 3.8443 0.4091 -0.0182

19
O=C(O)[C@H](CCl)C[C@H]1CO1 conformer 3, 0.036 eV
O 0.1487 1.0888 -2.3155
C 0.8210 0.7230 -1.3881
O 1.8070 1.4697 -0.8574
C 0.7082 -0.6254 -0.7086
C -0.3575 -1.4281 -1.4356
Cl -0.5089 -3.0673 -0.7416
C 0.4655 -0.4771 0.7993
C -0.8816 0.1009 1.1167
C -1.0459 1.1394 2.1299
O -1.0686 1.4712 0.7380
H 1.7920 2.3111 -1.3307
H 1.6746 -1.1183 -0.8398
H -0.1055 -1.5483 -2.4829
H -1.3315 -0.9550 -1.3669
H 0.5491 -1.4598 1.2636
H 1.2427 0.1622 1.2149
H -1.7404 -0.5266 0.9022
H -0.1735 1.4907 2.6666
H -1.9956 1.2489 2.6361

19
O=C(O)[C@H](CCl)C[C@H]1CO1 conformer 4, 0.037 eV
O -0.2979 -1.3463 1.9222
C -0.0465 -1.6131 0.7764
O -0.1758 -2.8563 0.2728
C 0.4743 -0.6426 -0.2627
C 1.9490 -0.9709 -0.4833
Cl 2.6289 -0.0373 -1.8409
C 0.2510 0.7995 0.1720
C -1.2093 1.1361 0.2515
C -1.7318 2.3904 -0.2826
O -1.8899 1.1689 -1.0101
H -0.4904 -3.4144 0.9953
H -0.0615 -0.8359 -1.1935
H 2.5377 -0.7241 0.3972
H 2.0816 -2.0194 -0.7293
H 0.7282 1.4555 -0.5549
H 0.7171 0.9637 1.1453
H -1.7730 0.6451 1.0362
H -1.0430 3.0973 -0.7284
H -2.6486 2.8038 0.1166